Distorted molecules: computed positions (Å), relaxed positions (Å), forces (meV/Å, ±9) and work on the way back, half of force times distance (meV); atoms in the order of the SMILES, hydrogens last

C=C(/C=C\c1ccc(F)cc1)CCO

atom x y z x0 y0 z0 Fx Fy Fz work
C1 -2.701 -1.431 1.344 -2.667 -1.566 1.363 -4214 -5049 1612 284
C2 -1.623 -0.873 0.973 -1.558 -0.938 0.934 4378 1946 -2255 123
C3 -1.306 0.307 1.703 -1.113 0.255 1.668 8774 3107 -11220 962
C4 -0.211 1.211 1.253 -0.243 1.221 1.326 -2596 1256 4879 226
C5 0.418 1.632 -0.127 0.422 1.442 0.027 -12175 -3161 7121 824
C6 -0.478 1.625 -1.074 -0.320 1.572 -1.150 4743 2331 -8579 639
C7 0.315 1.958 -2.618 0.303 1.811 -2.369 2884 -1977 12361 1667
C8 1.648 1.816 -2.334 1.681 1.923 -2.393 -2401 3703 -9854 449
F9 2.464 2.364 -3.573 2.292 2.151 -3.567 -1226 -1787 2591 304
C10 2.290 1.842 -1.230 2.450 1.820 -1.249 8852 296 1158 694
C11 1.641 1.657 -0.102 1.809 1.590 -0.038 12438 250 4941 1195
C12 -0.619 -1.378 -0.073 -0.723 -1.559 -0.156 -2922 -2810 -5944 653
C13 0.686 -2.089 0.367 0.582 -2.120 0.401 -3787 14 3283 253
O14 0.393 -3.166 1.376 0.360 -3.158 1.340 -2240 3401 901 34
H15 -3.220 -1.202 2.280 -3.245 -1.178 2.191 25 672 -544 32
H16 -3.004 -2.439 0.989 -3.021 -2.465 0.880 172 837 -202 -1
H17 -1.636 0.297 2.550 -1.546 0.343 2.660 -3336 878 9590 398
H18 0.098 2.019 2.257 -0.013 1.955 2.090 -784 -2275 -3240 387
H19 -1.467 1.552 -1.170 -1.398 1.488 -1.105 -3584 -315 443 -99
H20 -0.289 1.873 -3.317 -0.261 1.914 -3.284 -4658 -264 -6986 -186
H21 3.500 1.983 -1.360 3.524 1.922 -1.313 -3270 -436 636 -11
H22 2.320 1.549 0.928 2.395 1.511 0.868 -2189 378 -2741 -7
H23 -1.321 -2.316 -0.759 -1.285 -2.376 -0.608 1925 2444 2125 122
H24 -0.476 -0.652 -1.074 -0.482 -0.843 -0.940 -15 -1615 3129 364
H25 1.311 -2.526 -0.306 1.164 -2.563 -0.404 1096 -1019 -2393 56
H26 1.168 -1.320 0.862 1.176 -1.316 0.846 1727 1358 1217 0
H27 -0.294 -2.645 2.011 -0.281 -2.838 1.980 2381 -2164 -2029 256

Sum of the work: 9616 meV. Energy above the relaxed shape: 10534 meV

C=CC[C@H](O)[C@@H](O)Cc1ccccc1

atom x y z x0 y0 z0 Fx Fy Fz work
C1 -0.295 -1.325 4.008 -0.287 -1.301 3.959 -422 -323 -3821 88
C2 0.210 -0.786 2.854 0.197 -0.806 2.819 -3733 -4990 686 62
C3 -0.151 -1.416 1.523 -0.098 -1.368 1.464 2896 2232 -1702 181
C4 -1.168 -0.536 0.744 -1.089 -0.477 0.721 4329 2225 -1833 258
O5 -2.378 -0.428 1.325 -2.335 -0.431 1.413 -570 482 5665 236
C6 -1.374 -1.010 -0.707 -1.434 -0.990 -0.668 -5540 -1310 4832 247
O7 -2.437 -0.181 -1.206 -2.449 -0.178 -1.235 686 -605 -973 9
C8 -0.314 -1.014 -1.587 -0.257 -1.008 -1.638 5680 -178 -5082 291
C9 0.593 0.285 -1.617 0.546 0.265 -1.686 -4256 -147 -2284 180
C10 1.864 0.304 -1.237 1.863 0.288 -1.227 3421 -2062 2289 26
C11 2.579 1.482 -1.166 2.610 1.462 -1.243 -527 3129 -2410 53
C12 2.025 2.716 -1.757 2.045 2.635 -1.725 1023 -3658 1846 188
C13 0.715 2.654 -2.220 0.736 2.624 -2.196 1807 1394 147 0
C14 0.053 1.462 -2.218 -0.008 1.450 -2.179 -1156 -858 1127 62
H15 -0.046 -0.861 4.888 -0.068 -0.840 4.911 212 622 2265 30
H16 -1.012 -2.171 3.902 -0.903 -2.191 3.964 857 669 577 58
H17 0.765 0.033 2.862 0.811 0.087 2.847 2513 3424 29 150
H18 -0.535 -2.396 1.629 -0.526 -2.369 1.553 -287 -1113 167 -23
H19 0.895 -1.429 0.861 0.824 -1.436 0.884 -2739 -186 1542 116
H20 -0.705 0.547 0.638 -0.682 0.535 0.627 -488 -1732 284 3
H21 -2.098 -0.220 2.379 -2.157 -0.201 2.329 -1545 -814 -3969 137
H22 -1.740 -2.093 -0.431 -1.806 -2.017 -0.556 193 1400 -1328 130
H23 -3.066 -0.044 -0.505 -3.090 -0.022 -0.535 -227 -26 445 -4
H24 0.408 -1.865 -1.399 0.400 -1.841 -1.381 -854 789 75 14
H25 -0.642 -1.220 -2.700 -0.675 -1.225 -2.622 246 475 2179 80
H26 2.363 -0.672 -0.880 2.314 -0.626 -0.858 -790 1593 -467 51
H27 3.619 1.565 -0.937 3.630 1.457 -0.883 416 -472 494 41
H28 2.704 3.545 -1.774 2.622 3.550 -1.742 -275 590 -82 11
H29 0.342 3.617 -2.524 0.292 3.532 -2.579 -783 -205 -517 43
H30 -0.989 1.484 -2.497 -1.028 1.444 -2.535 -84 -343 -182 12

Sum of the work: 2730 meV. Energy above the relaxed shape: 2780 meV

COC(=O)C(=O)CC(=O)C(=O)O

atom x y z x0 y0 z0 Fx Fy Fz work
C1 -0.324 -1.891 2.605 -0.244 -1.857 2.508 6841 2530 -7492 680
O2 -1.086 -1.247 1.514 -1.086 -1.247 1.514 -666 -281 808 0
C3 -0.451 -0.825 0.444 -0.451 -0.825 0.444 225 -325 588 0
O4 0.735 -0.935 0.229 0.735 -0.935 0.229 86 6 -32 0
C5 -1.377 -0.160 -0.579 -1.377 -0.160 -0.579 -78 -14 34 0
O6 -2.567 -0.122 -0.434 -2.567 -0.122 -0.434 9 11 -25 0
C7 -0.672 0.344 -1.823 -0.672 0.344 -1.823 23 -33 -7 0
C8 0.682 0.963 -1.614 0.682 0.963 -1.614 50 -6 -11 0
O9 1.610 0.860 -2.381 1.610 0.860 -2.381 -40 5 23 0
C10 0.845 1.862 -0.383 0.845 1.862 -0.383 -49 -9 11 0
O11 -0.055 2.052 0.391 -0.055 2.052 0.391 27 1 -18 0
O12 2.050 2.400 -0.281 2.050 2.400 -0.281 8 22 29 0
H13 0.499 -1.141 2.848 0.499 -1.141 2.848 -1229 -982 297 0
H14 0.254 -2.726 2.088 0.254 -2.726 2.088 -978 670 1087 0
H15 -0.909 -2.140 3.312 -0.909 -2.140 3.312 -4230 -1612 4724 0
H16 -0.546 -0.484 -2.521 -0.546 -0.484 -2.521 -2 18 11 0
H17 -1.331 1.082 -2.280 -1.331 1.082 -2.280 -9 11 0 0
H18 2.562 2.073 -1.039 2.562 2.073 -1.039 12 -13 -27 0

Sum of the work: 680 meV. Energy above the relaxed shape: 625 meV

C/C=C/C=C\C=C\c1cccs1

atom x y z x0 y0 z0 Fx Fy Fz work
C1 -3.059 -3.199 -1.942 -3.000 -3.238 -2.001 767 1058 -1169 36
C2 -3.299 -2.316 -0.711 -3.133 -2.279 -0.866 5528 1020 -3308 734
C3 -2.242 -1.396 -0.463 -2.164 -1.447 -0.455 41 -2236 -1234 54
C4 -2.382 -0.543 0.582 -2.331 -0.529 0.652 -602 4388 5065 193
C5 -1.457 0.495 1.097 -1.405 0.338 1.121 -1325 -4274 -1794 280
C6 -0.155 0.462 0.646 -0.067 0.516 0.609 4883 4117 210 322
C7 0.880 1.482 1.148 0.797 1.404 1.138 -9197 -3977 1320 530
C8 2.085 1.581 0.634 2.150 1.650 0.689 3278 1750 1045 196
C9 2.987 2.385 1.231 3.037 2.553 1.225 4900 3579 344 422
C10 4.364 2.582 0.640 4.293 2.565 0.566 -5998 -7448 -3509 406
C11 4.445 1.551 -0.413 4.346 1.669 -0.463 -5441 2678 4979 303
S12 2.709 0.768 -0.618 2.872 0.811 -0.636 4301 -1103 -3107 355
H13 -3.821 -3.074 -2.772 -3.744 -3.035 -2.773 939 20 976 36
H14 -1.973 -3.124 -2.373 -2.011 -3.177 -2.453 -2018 792 670 -9
H15 -3.005 -4.217 -1.721 -3.162 -4.264 -1.667 -693 -1889 702 118
H16 -4.201 -2.172 -0.248 -4.084 -2.262 -0.342 -2012 -9 1058 -167
H17 -1.190 -1.363 -0.950 -1.214 -1.463 -0.978 -2248 -550 261 51
H18 -3.329 -0.609 1.234 -3.297 -0.551 1.143 1266 52 -1334 82
H19 -1.633 1.015 2.011 -1.677 0.965 1.962 -578 421 250 -4
H20 0.297 -0.082 -0.207 0.249 -0.089 -0.233 -1107 -115 510 20
H21 0.488 2.002 2.053 0.478 2.008 1.981 966 19 -899 28
H22 2.802 3.050 2.035 2.784 3.182 2.066 -893 154 788 30
H23 5.166 3.162 0.766 5.117 3.205 0.841 2492 2383 1225 36
H24 5.202 1.547 -1.053 5.167 1.469 -1.129 2751 -827 -3051 100

Sum of the work: 4151 meV. Energy above the relaxed shape: 4478 meV

C#CC#CCC#N

atom x y z x0 y0 z0 Fx Fy Fz work
C1 -1.393 3.100 -0.980 -1.380 3.100 -0.945 1949 -4759 1864 45
C2 -0.945 2.009 -0.554 -0.949 2.044 -0.546 -1817 4202 -1688 70
C3 -0.489 0.818 -0.107 -0.464 0.844 -0.094 -1092 2898 -1132 17
C4 -0.034 -0.176 0.315 -0.039 -0.214 0.305 1697 -4863 1759 79
C5 0.435 -1.515 0.811 0.457 -1.494 0.803 1979 2853 -613 54
C6 1.397 -2.125 -0.118 1.404 -2.127 -0.121 1463 -1048 -1111 8
N7 2.187 -2.662 -0.803 2.150 -2.643 -0.836 -1487 1033 1204 17
H8 -1.767 4.015 -1.258 -1.758 4.028 -1.295 -541 1369 -497 16
H9 -0.355 -2.153 0.944 -0.375 -2.180 0.966 -2024 -1522 364 45
H10 0.944 -1.359 1.769 0.955 -1.356 1.764 -128 -163 -149 -1

Sum of the work: 351 meV. Energy above the relaxed shape: 351 meV